## Calculated enthalpies of isomers (gas phase, 298.15 K, ±0.3 kcal/mol)

### C15H20N4O2S

isomer	enthalpy above the lowest of these (kcal/mol)
CCO[C@]12CC[C@H](C#N)Sc3[nH]nnc3[C@H]1C[C@@](C)(C=O)C2	2.8
CCO[C@]12CC[C@@H](C#N)Sc3[nH]nnc3[C@H]1C[C@](C)(C=O)C2	2.5
CCO[C@]12CC[C@H](C#N)Sc3[nH]nnc3[C@@H]1C[C@@](C)(C=O)C2	0.8
CCO[C@]12CC[C@H](C#N)Sc3[nH]nnc3[C@@H]1C[C@](C)(C=O)C2	0.0

### C4H6N2S2

isomer	enthalpy above the lowest of these (kcal/mol)
NCc1csc(S)n1	2.4
CSCc1ncsn1	0.0

### C14H14N2

isomer	enthalpy above the lowest of these (kcal/mol)
Nc1ccc(/C=N\Cc2ccccc2)cc1	5.1
Nc1ccc(/C=N/Cc2ccccc2)cc1	0.0